Isomers (computed, isolated molecules, 298.15 K, ±0.8 kJ/mol)

C6H8N2O2:

isomer: enthalpy above the lowest of these (kJ/mol)
OCC/C=C/c1ncon1: 0
OCC/C=C\c1ncon1: 4

C5H7P:

CC#C/C=C\P: 0
CC#C/C=C/P: 4

C7H10BrN:

C#CC/C=C/N(C)CBr: 0
C#CC/C=C\N(C)CBr: 17